Computed conformers (gas phase, atoms numbered as in the SMILES, hydrogens last, machine-learned potential, ±0.1 kcal/mol):

C=C[C@H]1[C@@H]2CC[C@H](C(=O)NC(=O)OC)N[C@H]12:

conformer	shape	ΔE (kcal/mol)
1	C1-C2-C3-C4 146°; C6-C7-C8-O9 -113°; C7-C8-N10-C11 15°; C8-N10-C11-O12 -7°; N10-C11-O13-C14 -180°	0.00
2	C1-C2-C3-C4 146°; C6-C7-C8-O9 -10°; C7-C8-N10-C11 -5°; C8-N10-C11-O12 3°; N10-C11-O13-C14 -179°; hydrogen bond N15-H···O12 2.14 Å	0.27
3	C1-C2-C3-C4 8°; C6-C7-C8-O9 82°; C7-C8-N10-C11 176°; C8-N10-C11-O12 -179°; N10-C11-O13-C14 180°; hydrogen bond N10-H···N15 2.13 Å	0.34
4	C1-C2-C3-C4 11°; C6-C7-C8-O9 -24°; C7-C8-N10-C11 -5°; C8-N10-C11-O12 -9°; N10-C11-O13-C14 179°	0.89
5	C1-C2-C3-C4 -89°; C6-C7-C8-O9 80°; C7-C8-N10-C11 177°; C8-N10-C11-O12 1°; N10-C11-O13-C14 -180°	1.26

C=C[C@H]1[C@@H]2COC[C@H]2[C@H]1S(N)(=O)=O:

conformer	shape	ΔE (kcal/mol)
1	C1-C2-C3-C4 136°; C8-C9-S10-N11 176°; C9-S10-N11-H25 125°	0.00
2	C1-C2-C3-C4 130°; C8-C9-S10-N11 -70°; C9-S10-N11-H25 -117°	0.16
3	C1-C2-C3-C4 -6°; C8-C9-S10-N11 165°; C9-S10-N11-H25 69°	0.63
4	C1-C2-C3-C4 14°; C8-C9-S10-N11 52°; C9-S10-N11-H25 100°	0.66

C=C[C@H]1C[C@H](B(O)O)C[C@H]2N[C@@]12C(C)(C)P(C)C:

conformer	shape	ΔE (kcal/mol)
1	C1-C2-C3-C4 101°; C4-C5-B6-O7 -128°; C5-B6-O7-H26 -178°; C5-B6-O8-H27 179°; N11-C12-C13-C14 58°	0.00
2	C1-C2-C3-C4 99°; C4-C5-B6-O7 -110°; C5-B6-O7-H26 2°; C5-B6-O8-H27 -179°; N11-C12-C13-C14 176°	0.18
3	C1-C2-C3-C4 107°; C4-C5-B6-O7 -8°; C5-B6-O7-H26 -179°; C5-B6-O8-H27 179°; N11-C12-C13-C14 -150°	0.95
4	C1-C2-C3-C4 17°; C4-C5-B6-O7 -138°; C5-B6-O7-H26 -178°; C5-B6-O8-H27 178°; N11-C12-C13-C14 -37°	1.21
5	C1-C2-C3-C4 102°; C4-C5-B6-O7 -148°; C5-B6-O7-H26 -177°; C5-B6-O8-H27 178°; N11-C12-C13-C14 -53°	1.73

C=C[C@H]1C[C@H](B(O)O)SC[C@H]1N(C)C:

conformer	shape	ΔE (kcal/mol)
1	C1-C2-C3-C4 102°; C4-C5-B6-O7 -90°; C5-B6-O7-H22 -4°; C5-B6-O8-H23 -177°; C10-C11-N12-C13 -172°; C2 on C3 axial; B6 on C5 equatorial; N12 on C11 equatorial	0.00
2	C1-C2-C3-C4 12°; C4-C5-B6-O7 -145°; C5-B6-O7-H22 2°; C5-B6-O8-H23 178°; C10-C11-N12-C13 -170°; C2 on C3 equatorial; B6 on C5 axial; N12 on C11 axial	0.03
3	C1-C2-C3-C4 97°; C4-C5-B6-O7 -87°; C5-B6-O7-H22 -4°; C5-B6-O8-H23 4°; C10-C11-N12-C13 -61°; C2 on C3 axial; B6 on C5 equatorial; N12 on C11 equatorial	1.03
4	C1-C2-C3-C4 99°; C4-C5-B6-O7 -18°; C5-B6-O7-H22 -179°; C5-B6-O8-H23 178°; C10-C11-N12-C13 -60°; C2 on C3 axial; B6 on C5 equatorial; N12 on C11 equatorial	3.71
5	C1-C2-C3-C4 126°; C4-C5-B6-O7 -43°; C5-B6-O7-H22 -177°; C5-B6-O8-H23 174°; C10-C11-N12-C13 -144°; C2 on C3 equatorial; B6 on C5 axial; N12 on C11 axial	5.98